**Computed acidities of C#CCCN=C=S (isolated molecules, 298.15 K, machine-learned potential, ±0.4 kcal/mol)**

ion formed	atom	deprotonation enthalpy (kcal/mol)
[C-]#CCCN=C=S	C	368.7